## Bonds broken and formed (computed, gas phase, 298.15 K, bond dissociation enthalpies in kJ/mol, ±2 kJ/mol)

C=CCCC(=N)[N+](=O)[O-] + hydrogen peroxide, OO → water, O + C=CCCC(=NO)[N+](=O)[O-]
Broken: H-N in C=CCCC(=N)[N+](=O)[O-] 416.4, O-O in hydrogen peroxide, OO 209.5
Formed: H-O in water, O 496.4, N-O in C=CCCC(=NO)[N+](=O)[O-] 266.4
ΔH = 625.9 - 762.8 = -136.9 kJ/mol

NCCOC(=O)CN + methane, C → ethylamine, CCN + NCCOC=O
Broken: C-C in NCCOC(=O)CN 361.7, C-H in methane, C 438.0
Formed: C-C in ethylamine, CCN 345.1, C-H in NCCOC=O 413.8
ΔH = 799.7 - 758.9 = 40.8 kJ/mol

CCC1(Sc2ccnc3ncnnc23)SOCC1NC=NO + hydrogen bromide, Br → bromomethane, CBr + CC1(Sc2ccnc3ncnnc23)SOCC1NC=NO
Broken: C-C in CCC1(Sc2ccnc3ncnnc23)SOCC1NC=NO 379.9, Br-H in hydrogen bromide, Br 364.7
Formed: C-Br in bromomethane, CBr 293.5, C-H in CC1(Sc2ccnc3ncnnc23)SOCC1NC=NO 416.8
ΔH = 744.6 - 710.3 = 34.3 kJ/mol

CC(C)c1cccnc1N[N+](=O)[O-] + chloromethane, CCl → methane, C + CC(C)(Cl)c1cccnc1N[N+](=O)[O-]
Broken: H-C in CC(C)c1cccnc1N[N+](=O)[O-] 373.6, C-Cl in chloromethane, CCl 349.7
Formed: H-C in methane, C 438.0, C-Cl in CC(C)(Cl)c1cccnc1N[N+](=O)[O-] 296.3
ΔH = 723.3 - 734.3 = -11.0 kJ/mol